# Computed bond dissociation enthalpies (isolated molecules, 298.15 K, machine-learned potential, ±0.6 kcal/mol)

## CCCOc1cccc(-c2ccccc2)c1

{"bond": "C-C", "radicals_formed": "CCCOc1c[c]ccc1 + [c]1ccccc1", "bond_dissociation_enthalpy_kcal_per_mol": 117.7}
{"bond": "C-H", "radicals_formed": "CCCOc1cc[c]c(-c2ccccc2)c1 + [H]", "bond_dissociation_enthalpy_kcal_per_mol": 113.5}
{"bond": "C-H", "radicals_formed": "CCCOc1cccc(-c2cc[c]cc2)c1 + [H]", "bond_dissociation_enthalpy_kcal_per_mol": 112.9}
{"bond": "C-H", "radicals_formed": "CCCOc1[c]ccc(-c2ccccc2)c1 + [H]", "bond_dissociation_enthalpy_kcal_per_mol": 112.9}
{"bond": "C-H", "radicals_formed": "CCCOc1cccc(-c2[c]cccc2)c1 + [H]", "bond_dissociation_enthalpy_kcal_per_mol": 112.6}
{"bond": "C-H", "radicals_formed": "CCCOc1cccc(-c2c[c]ccc2)c1 + [H]", "bond_dissociation_enthalpy_kcal_per_mol": 112.5}
{"bond": "C-H", "radicals_formed": "CCCOc1[c]c(-c2ccccc2)ccc1 + [H]", "bond_dissociation_enthalpy_kcal_per_mol": 112.4}
{"bond": "C-H", "radicals_formed": "CCCOc1c[c]cc(-c2ccccc2)c1 + [H]", "bond_dissociation_enthalpy_kcal_per_mol": 112.4}
{"bond": "C-O", "radicals_formed": "CCC[O] + [c]1cccc(-c2ccccc2)c1", "bond_dissociation_enthalpy_kcal_per_mol": 102.0}
{"bond": "C-H", "radicals_formed": "[CH2]CCOc1cccc(-c2ccccc2)c1 + [H]", "bond_dissociation_enthalpy_kcal_per_mol": 101.7}
{"bond": "C-H", "radicals_formed": "C[CH]COc1cccc(-c2ccccc2)c1 + [H]", "bond_dissociation_enthalpy_kcal_per_mol": 100.1}
{"bond": "C-H", "radicals_formed": "CC[CH]Oc1cccc(-c2ccccc2)c1 + [H]", "bond_dissociation_enthalpy_kcal_per_mol": 96.5}
{"bond": "C-C", "radicals_formed": "[CH3] + [CH2]COc1cccc(-c2ccccc2)c1", "bond_dissociation_enthalpy_kcal_per_mol": 90.8}
{"bond": "C-C", "radicals_formed": "[CH2]C + [CH2]Oc1cccc(-c2ccccc2)c1", "bond_dissociation_enthalpy_kcal_per_mol": 87.9}
{"bond": "C-O", "radicals_formed": "[CH2]CC + [O]c1cccc(-c2ccccc2)c1", "bond_dissociation_enthalpy_kcal_per_mol": 67.9}

## CCCOc1cccc(Br)c1

{"bond": "C-H", "radicals_formed": "CCCOc1cc[c]c(Br)c1 + [H]", "bond_dissociation_enthalpy_kcal_per_mol": 115.0}
{"bond": "C-H", "radicals_formed": "CCCOc1[c]c(Br)ccc1 + [H]", "bond_dissociation_enthalpy_kcal_per_mol": 113.9}
{"bond": "C-H", "radicals_formed": "CCCOc1[c]ccc(Br)c1 + [H]", "bond_dissociation_enthalpy_kcal_per_mol": 113.4}
{"bond": "C-H", "radicals_formed": "CCCOc1c[c]cc(Br)c1 + [H]", "bond_dissociation_enthalpy_kcal_per_mol": 112.7}
{"bond": "C-O", "radicals_formed": "CCC[O] + Brc1c[c]ccc1", "bond_dissociation_enthalpy_kcal_per_mol": 102.3}
{"bond": "C-H", "radicals_formed": "[CH2]CCOc1cccc(Br)c1 + [H]", "bond_dissociation_enthalpy_kcal_per_mol": 101.7}
{"bond": "C-H", "radicals_formed": "C[CH]COc1cccc(Br)c1 + [H]", "bond_dissociation_enthalpy_kcal_per_mol": 100.1}
{"bond": "C-H", "radicals_formed": "CC[CH]Oc1cccc(Br)c1 + [H]", "bond_dissociation_enthalpy_kcal_per_mol": 96.8}
{"bond": "C-C", "radicals_formed": "[CH3] + [CH2]COc1cccc(Br)c1", "bond_dissociation_enthalpy_kcal_per_mol": 90.9}
{"bond": "C-C", "radicals_formed": "[CH2]C + [CH2]Oc1cccc(Br)c1", "bond_dissociation_enthalpy_kcal_per_mol": 88.3}
{"bond": "C-Br", "radicals_formed": "CCCOc1c[c]ccc1 + [Br]", "bond_dissociation_enthalpy_kcal_per_mol": 82.0}
{"bond": "C-O", "radicals_formed": "[CH2]CC + [O]c1cccc(Br)c1", "bond_dissociation_enthalpy_kcal_per_mol": 68.9}

## CCCOc1cccc(C#N)c1

{"bond": "C-C", "radicals_formed": "CCCOc1c[c]ccc1 + [C]#N", "bond_dissociation_enthalpy_kcal_per_mol": 133.8}
{"bond": "C-H", "radicals_formed": "CCCOc1cc[c]c(C#N)c1 + [H]", "bond_dissociation_enthalpy_kcal_per_mol": 115.5}
{"bond": "C-H", "radicals_formed": "CCCOc1[c]c(C#N)ccc1 + [H]", "bond_dissociation_enthalpy_kcal_per_mol": 114.5}
{"bond": "C-H", "radicals_formed": "CCCOc1c[c]cc(C#N)c1 + [H]", "bond_dissociation_enthalpy_kcal_per_mol": 113.3}
{"bond": "C-H", "radicals_formed": "CCCOc1[c]ccc(C#N)c1 + [H]", "bond_dissociation_enthalpy_kcal_per_mol": 113.3}
{"bond": "C-O", "radicals_formed": "CCC[O] + N#Cc1c[c]ccc1", "bond_dissociation_enthalpy_kcal_per_mol": 103.1}
{"bond": "C-H", "radicals_formed": "[CH2]CCOc1cccc(C#N)c1 + [H]", "bond_dissociation_enthalpy_kcal_per_mol": 101.9}
{"bond": "C-H", "radicals_formed": "C[CH]COc1cccc(C#N)c1 + [H]", "bond_dissociation_enthalpy_kcal_per_mol": 100.1}
{"bond": "C-H", "radicals_formed": "CC[CH]Oc1cccc(C#N)c1 + [H]", "bond_dissociation_enthalpy_kcal_per_mol": 97.0}
{"bond": "C-C", "radicals_formed": "[CH3] + [CH2]COc1cccc(C#N)c1", "bond_dissociation_enthalpy_kcal_per_mol": 91.0}
{"bond": "C-C", "radicals_formed": "[CH2]C + [CH2]Oc1cccc(C#N)c1", "bond_dissociation_enthalpy_kcal_per_mol": 88.7}
{"bond": "C-O", "radicals_formed": "[CH2]CC + N#Cc1cccc([O])c1", "bond_dissociation_enthalpy_kcal_per_mol": 70.7}

## CCCOc1cccc(C(C)(C)C)c1

{"bond": "C-H", "radicals_formed": "CCCOc1[c]ccc(C(C)(C)C)c1 + [H]", "bond_dissociation_enthalpy_kcal_per_mol": 112.9}
{"bond": "C-H", "radicals_formed": "CCCOc1cc[c]c(C(C)(C)C)c1 + [H]", "bond_dissociation_enthalpy_kcal_per_mol": 112.3}
{"bond": "C-H", "radicals_formed": "CCCOc1c[c]cc(C(C)(C)C)c1 + [H]", "bond_dissociation_enthalpy_kcal_per_mol": 112.1}
{"bond": "C-H", "radicals_formed": "CCCOc1[c]c(C(C)(C)C)ccc1 + [H]", "bond_dissociation_enthalpy_kcal_per_mol": 111.3}
{"bond": "C-H", "radicals_formed": "[CH2]C(C)(C)c1cccc(OCCC)c1 + [H]", "bond_dissociation_enthalpy_kcal_per_mol": 102.3}
{"bond": "C-O", "radicals_formed": "CCC[O] + CC(C)(C)c1c[c]ccc1", "bond_dissociation_enthalpy_kcal_per_mol": 101.9}
{"bond": "C-H", "radicals_formed": "[CH2]CCOc1cccc(C(C)(C)C)c1 + [H]", "bond_dissociation_enthalpy_kcal_per_mol": 101.7}
{"bond": "C-H", "radicals_formed": "C[CH]COc1cccc(C(C)(C)C)c1 + [H]", "bond_dissociation_enthalpy_kcal_per_mol": 100.1}
{"bond": "C-C", "radicals_formed": "CCCOc1c[c]ccc1 + C[C](C)C", "bond_dissociation_enthalpy_kcal_per_mol": 98.1}
{"bond": "C-H", "radicals_formed": "CC[CH]Oc1cccc(C(C)(C)C)c1 + [H]", "bond_dissociation_enthalpy_kcal_per_mol": 96.3}
{"bond": "C-C", "radicals_formed": "[CH3] + [CH2]COc1cccc(C(C)(C)C)c1", "bond_dissociation_enthalpy_kcal_per_mol": 90.7}
{"bond": "C-C", "radicals_formed": "[CH2]C + [CH2]Oc1cccc(C(C)(C)C)c1", "bond_dissociation_enthalpy_kcal_per_mol": 87.7}
{"bond": "C-C", "radicals_formed": "CCCOc1cccc([C](C)C)c1 + [CH3]", "bond_dissociation_enthalpy_kcal_per_mol": 76.0}
{"bond": "C-O", "radicals_formed": "[CH2]CC + CC(C)(C)c1cccc([O])c1", "bond_dissociation_enthalpy_kcal_per_mol": 67.0}

## CCCOc1cccc(C(C)=O)c1

{"bond": "C-H", "radicals_formed": "CCCOc1[c]ccc(C(C)=O)c1 + [H]", "bond_dissociation_enthalpy_kcal_per_mol": 113.5}
{"bond": "C-H", "radicals_formed": "CCCOc1cc[c]c(C(C)=O)c1 + [H]", "bond_dissociation_enthalpy_kcal_per_mol": 112.9}
{"bond": "C-H", "radicals_formed": "CCCOc1c[c]cc(C(C)=O)c1 + [H]", "bond_dissociation_enthalpy_kcal_per_mol": 112.8}
{"bond": "C-H", "radicals_formed": "CCCOc1[c]c(C(C)=O)ccc1 + [H]", "bond_dissociation_enthalpy_kcal_per_mol": 112.6}
{"bond": "C-O", "radicals_formed": "CCC[O] + CC(=O)c1c[c]ccc1", "bond_dissociation_enthalpy_kcal_per_mol": 102.8}
{"bond": "C-H", "radicals_formed": "[CH2]CCOc1cccc(C(C)=O)c1 + [H]", "bond_dissociation_enthalpy_kcal_per_mol": 101.7}
{"bond": "C-H", "radicals_formed": "C[CH]COc1cccc(C(C)=O)c1 + [H]", "bond_dissociation_enthalpy_kcal_per_mol": 99.6}
{"bond": "C-C", "radicals_formed": "CCCOc1c[c]ccc1 + C[C]=O", "bond_dissociation_enthalpy_kcal_per_mol": 98.3}
{"bond": "C-H", "radicals_formed": "CC[CH]Oc1cccc(C(C)=O)c1 + [H]", "bond_dissociation_enthalpy_kcal_per_mol": 97.0}
{"bond": "C-H", "radicals_formed": "[CH2]C(=O)c1cccc(OCCC)c1 + [H]", "bond_dissociation_enthalpy_kcal_per_mol": 96.7}
{"bond": "C-C", "radicals_formed": "[CH3] + [CH2]COc1cccc(C(C)=O)c1", "bond_dissociation_enthalpy_kcal_per_mol": 90.8}
{"bond": "C-C", "radicals_formed": "[CH2]C + [CH2]Oc1cccc(C(C)=O)c1", "bond_dissociation_enthalpy_kcal_per_mol": 88.5}
{"bond": "C-C", "radicals_formed": "CCCOc1cccc([C]=O)c1 + [CH3]", "bond_dissociation_enthalpy_kcal_per_mol": 85.1}
{"bond": "C-O", "radicals_formed": "[CH2]CC + CC(=O)c1cccc([O])c1", "bond_dissociation_enthalpy_kcal_per_mol": 69.0}

## CCCOc1cccc(C(C)C)c1

{"bond": "C-H", "radicals_formed": "CCCOc1cc[c]c(C(C)C)c1 + [H]", "bond_dissociation_enthalpy_kcal_per_mol": 113.0}
{"bond": "C-H", "radicals_formed": "CCCOc1[c]ccc(C(C)C)c1 + [H]", "bond_dissociation_enthalpy_kcal_per_mol": 112.9}
{"bond": "C-H", "radicals_formed": "CCCOc1c[c]cc(C(C)C)c1 + [H]", "bond_dissociation_enthalpy_kcal_per_mol": 112.2}
{"bond": "C-H", "radicals_formed": "CCCOc1[c]c(C(C)C)ccc1 + [H]", "bond_dissociation_enthalpy_kcal_per_mol": 111.9}
{"bond": "C-O", "radicals_formed": "CCC[O] + CC(C)c1c[c]ccc1", "bond_dissociation_enthalpy_kcal_per_mol": 101.9}
{"bond": "C-H", "radicals_formed": "[CH2]CCOc1cccc(C(C)C)c1 + [H]", "bond_dissociation_enthalpy_kcal_per_mol": 101.6}
{"bond": "C-H", "radicals_formed": "[CH2]C(C)c1cccc(OCCC)c1 + [H]", "bond_dissociation_enthalpy_kcal_per_mol": 101.5}
{"bond": "C-C", "radicals_formed": "CCCOc1c[c]ccc1 + C[CH]C", "bond_dissociation_enthalpy_kcal_per_mol": 100.5}
{"bond": "C-H", "radicals_formed": "C[CH]COc1cccc(C(C)C)c1 + [H]", "bond_dissociation_enthalpy_kcal_per_mol": 100.1}
{"bond": "C-H", "radicals_formed": "CC[CH]Oc1cccc(C(C)C)c1 + [H]", "bond_dissociation_enthalpy_kcal_per_mol": 96.3}
{"bond": "C-C", "radicals_formed": "[CH3] + [CH2]COc1cccc(C(C)C)c1", "bond_dissociation_enthalpy_kcal_per_mol": 90.8}
{"bond": "C-C", "radicals_formed": "[CH2]C + [CH2]Oc1cccc(C(C)C)c1", "bond_dissociation_enthalpy_kcal_per_mol": 87.7}
{"bond": "C-H", "radicals_formed": "CCCOc1cccc([C](C)C)c1 + [H]", "bond_dissociation_enthalpy_kcal_per_mol": 86.9}
{"bond": "C-C", "radicals_formed": "C[CH]c1cccc(OCCC)c1 + [CH3]", "bond_dissociation_enthalpy_kcal_per_mol": 76.8}
{"bond": "C-O", "radicals_formed": "[CH2]CC + CC(C)c1cccc([O])c1", "bond_dissociation_enthalpy_kcal_per_mol": 67.2}

## CCCOc1cccc(C(N)=O)c1

{"bond": "C-H", "radicals_formed": "CCCOc1[c]ccc(C(N)=O)c1 + [H]", "bond_dissociation_enthalpy_kcal_per_mol": 113.5}
{"bond": "C-H", "radicals_formed": "CCCOc1c[c]cc(C(N)=O)c1 + [H]", "bond_dissociation_enthalpy_kcal_per_mol": 112.8}
{"bond": "C-H", "radicals_formed": "CCCOc1[c]c(C(N)=O)ccc1 + [H]", "bond_dissociation_enthalpy_kcal_per_mol": 111.8}
{"bond": "C-H", "radicals_formed": "CCCOc1cc[c]c(C(N)=O)c1 + [H]", "bond_dissociation_enthalpy_kcal_per_mol": 111.8}
{"bond": "N-H", "radicals_formed": "CCCOc1cccc(C([NH])=O)c1 + [H]", "bond_dissociation_enthalpy_kcal_per_mol": 110.5}
{"bond": "C-O", "radicals_formed": "CCC[O] + NC(=O)c1c[c]ccc1", "bond_dissociation_enthalpy_kcal_per_mol": 102.9}
{"bond": "C-H", "radicals_formed": "[CH2]CCOc1cccc(C(N)=O)c1 + [H]", "bond_dissociation_enthalpy_kcal_per_mol": 101.8}
{"bond": "C-C", "radicals_formed": "CCCOc1c[c]ccc1 + N[C]=O", "bond_dissociation_enthalpy_kcal_per_mol": 100.9}
{"bond": "C-H", "radicals_formed": "C[CH]COc1cccc(C(N)=O)c1 + [H]", "bond_dissociation_enthalpy_kcal_per_mol": 100.0}
{"bond": "C-N", "radicals_formed": "CCCOc1cccc([C]=O)c1 + [NH2]", "bond_dissociation_enthalpy_kcal_per_mol": 98.1}
{"bond": "C-H", "radicals_formed": "CC[CH]Oc1cccc(C(N)=O)c1 + [H]", "bond_dissociation_enthalpy_kcal_per_mol": 97.0}
{"bond": "C-C", "radicals_formed": "[CH3] + [CH2]COc1cccc(C(N)=O)c1", "bond_dissociation_enthalpy_kcal_per_mol": 90.8}
{"bond": "C-C", "radicals_formed": "[CH2]C + [CH2]Oc1cccc(C(N)=O)c1", "bond_dissociation_enthalpy_kcal_per_mol": 88.4}
{"bond": "C-O", "radicals_formed": "[CH2]CC + NC(=O)c1cccc([O])c1", "bond_dissociation_enthalpy_kcal_per_mol": 68.8}

## CCCOc1cccc(C)c1

{"bond": "C-H", "radicals_formed": "CCCOc1cc[c]c(C)c1 + [H]", "bond_dissociation_enthalpy_kcal_per_mol": 113.5}
{"bond": "C-H", "radicals_formed": "CCCOc1[c]ccc(C)c1 + [H]", "bond_dissociation_enthalpy_kcal_per_mol": 112.9}
{"bond": "C-H", "radicals_formed": "CCCOc1[c]c(C)ccc1 + [H]", "bond_dissociation_enthalpy_kcal_per_mol": 112.5}
{"bond": "C-H", "radicals_formed": "CCCOc1c[c]cc(C)c1 + [H]", "bond_dissociation_enthalpy_kcal_per_mol": 112.2}
{"bond": "C-C", "radicals_formed": "CCCOc1c[c]ccc1 + [CH3]", "bond_dissociation_enthalpy_kcal_per_mol": 102.9}
{"bond": "C-O", "radicals_formed": "CCC[O] + Cc1c[c]ccc1", "bond_dissociation_enthalpy_kcal_per_mol": 101.8}
{"bond": "C-H", "radicals_formed": "[CH2]CCOc1cccc(C)c1 + [H]", "bond_dissociation_enthalpy_kcal_per_mol": 101.6}
{"bond": "C-H", "radicals_formed": "C[CH]COc1cccc(C)c1 + [H]", "bond_dissociation_enthalpy_kcal_per_mol": 100.0}
{"bond": "C-H", "radicals_formed": "CC[CH]Oc1cccc(C)c1 + [H]", "bond_dissociation_enthalpy_kcal_per_mol": 96.3}
{"bond": "C-C", "radicals_formed": "[CH3] + [CH2]COc1cccc(C)c1", "bond_dissociation_enthalpy_kcal_per_mol": 90.7}
{"bond": "C-H", "radicals_formed": "[CH2]c1cccc(OCCC)c1 + [H]", "bond_dissociation_enthalpy_kcal_per_mol": 89.4}
{"bond": "C-C", "radicals_formed": "[CH2]C + [CH2]Oc1cccc(C)c1", "bond_dissociation_enthalpy_kcal_per_mol": 87.7}
{"bond": "C-O", "radicals_formed": "[CH2]CC + Cc1cccc([O])c1", "bond_dissociation_enthalpy_kcal_per_mol": 67.0}